**Computed bonds broken and formed (gas phase, 298.15 K, bond dissociation enthalpies in kJ/mol, ±2 kJ/mol)**

O=C(CCCF)OO + O (water) -> OCCF + CC(=O)OO (peracetic acid); broken C-C in O=C(CCCF)OO 365.6, O-H in O (water) 496.4; formed C-O in OCCF 399.7, C-H in CC(=O)OO (peracetic acid) 414.1; ΔH 862.0 - 813.8 = 48.2 kJ/mol

O=C(O)CCCC(=O)OO + Cl (hydrogen chloride) -> O=C(CCC(Cl)C(=O)O)OO + [H][H] (hydrogen); broken C-H in O=C(O)CCCC(=O)OO 394.4, Cl-H in Cl (hydrogen chloride) 431.1; formed C-Cl in O=C(CCC(Cl)C(=O)O)OO 313.5, H-H in [H][H] (hydrogen) 435.4; ΔH 825.5 - 748.9 = 76.6 kJ/mol